# Vibrations of C[S@](=O)/C=C(\O)C[C@H]1CO1, C6H10O3S, calculated (isolated molecules, harmonic)

Vibrational wavenumbers, cm⁻¹: 37, 46, 65, 101, 164, 228, 284, 294, 326, 370, 375, 429, 437, 583, 689, 690, 716, 788, 798, 874, 883, 931, 951, 953, 978, 981, 1043, 1103, 1114, 1162, 1163, 1178, 1243, 1289, 1321, 1333, 1378, 1452, 1454, 1461, 1465, 1484, 1535, 1688, 3044, 3050, 3112, 3118, 3152, 3157, 3160, 3207, 3219, 3283
Zero-point energy: 414.7 kJ/mol
Entropy at 298.15 K (vibrations below 60 cm^-1 counted as 60): 434.9 J/(mol K)
Rotational constants (GHz): 2.551, 0.573, 0.525